Bond strengths (calculated, gas phase, 298.15 K, ±0.4 kcal/mol)

COC(=O)C=CC[SiH3]:

bond: radicals formed, bond dissociation enthalpy (kcal/mol)
C-Si: [CH2]C=CC(=O)OC + [SiH3], 70.9
C-H: COC(=O)C=C[CH][SiH3] + [H], 84.5
C-O: [CH3] + [O]C(=O)C=CC[SiH3], 87.6
Si-H: COC(=O)C=CC[SiH2] + [H], 92.8
C-H: [CH2]OC(=O)C=CC[SiH3] + [H], 98.9
C-O: C[O] + O=[C]C=CC[SiH3], 99.5
C-C: [CH]=CC(=O)OC + [CH2][SiH3], 101.7
C-C: CO[C]=O + [CH]=CC[SiH3], 107.1
C-H: COC(=O)C=[C]C[SiH3] + [H], 107.4
C-H: COC(=O)[C]=CC[SiH3] + [H], 112.6

C=CCC=[N+](C)[O-]:

C-H: C=C[CH]C=[N+](C)[O-] + [H], 69.9
C-C: [CH]=C + [CH2]C=[N+](C)[O-], 75.8
C-C: [CH2]C=C + [CH]=[N+](C)[O-], 92.6
C-H: [CH2][N+]([O-])=CCC=C + [H], 95.3
C-H: C=[C]CC=[N+](C)[O-] + [H], 108.3
C-H: [CH]=CCC=[N+](C)[O-] + [H], 111.4
C-H: C=CC[C]=[N+](C)[O-] + [H], 112.7